**Computed geometry (gas phase, Å, at the energy minimum)**

25
C10H14Si
H -0.01 -0.37 3.29
C 0.02 -1.26 -0.62
H 0.99 2.46 0.14
C 0.23 2.01 0.76
C 0.97 -0.64 -1.44
H -0.90 2.54 2.60
H -0.67 1.72 0.24
C 0.09 2.50 2.18
H 0.76 3.28 2.52
C -0.55 -0.67 -3.31
C -0.13 -0.11 2.23
H -0.77 -0.45 -4.35
H -1.97 -2.08 -0.58
C 0.67 1.14 1.91
H 1.44 0.14 -3.39
H -0.37 -2.78 1.61
H 1.94 -0.38 -1.04
C 0.69 -0.35 -2.77
H 1.74 1.05 2.05
H -2.46 -1.56 -2.93
Si 0.37 -1.57 1.18
C -1.21 -1.59 -1.19
H -1.19 0.09 2.08
C -1.50 -1.30 -2.52
H 1.82 -1.81 1.35

Structure: c1ccc([SiH2]CC2CC2)cc1

20
C7H10O2Si
C -1.07 -2.51 -1.41
C -0.65 1.62 0.77
C -0.98 2.65 1.76
H -2.00 3.01 1.82
H -1.94 -3.12 -1.56
C -0.21 -2.10 -2.37
C 1.49 -0.46 0.31
H 2.53 -0.66 0.02
Si 1.10 1.37 0.17
C 0.56 -1.29 -0.48
H 1.23 1.83 -1.23
H -0.16 -2.25 -3.44
C -0.57 -1.98 -0.18
H -0.99 -2.10 0.81
H 1.98 2.16 1.05
H -1.49 1.25 0.17
H 1.40 -0.73 1.37
H -0.21 3.34 2.09
O -0.80 1.30 2.18
O 0.79 -1.34 -1.83

Structure: c1coc(C[SiH2][C@@H]2CO2)c1

21
C11H9N
C -0.03 -0.20 -0.24
C -2.16 -0.36 -1.33
C -1.39 -0.52 -0.19
H 3.16 0.33 0.46
C 1.03 -0.24 0.72
N 1.85 0.53 -1.22
H 0.62 -1.77 2.16
C 2.15 0.21 0.09
H 1.93 -0.69 2.60
H 0.19 0.83 -3.51
C 0.52 0.29 -1.44
H -1.84 -0.88 0.73
C -1.59 0.13 -2.52
C -0.77 0.70 3.61
C 0.01 0.06 2.95
H -2.21 0.24 -3.40
C -0.25 0.46 -2.60
H -1.45 1.28 4.19
H -3.21 -0.60 -1.31
H 2.50 0.90 -1.89
C 0.94 -0.72 2.14

Structure: C#CCc1c[nH]c2ccccc12

18
C10H7N
C 1.97 1.45 -1.05
C -1.14 -0.83 0.58
C -1.67 -1.86 2.94
H 1.26 0.10 2.01
C -1.90 -0.91 -0.56
C -0.10 0.29 -1.12
C -1.44 -1.39 1.85
H 2.98 1.44 0.85
N -1.28 -0.24 -1.58
C 0.87 1.05 -1.78
C 0.03 -0.06 0.24
C 2.11 1.11 0.31
C 1.15 0.36 0.96
H -2.85 -1.41 -0.71
H -1.87 -2.27 3.90
H 2.74 2.03 -1.52
H -1.63 -0.15 -2.51
H 0.77 1.31 -2.82

Structure: C#Cc1c[nH]c2ccccc12

24
C11H11NO
C -1.24 0.67 1.53
H -2.20 -1.07 2.26
H 0.56 0.05 -2.21
H -1.97 -3.29 0.53
H 0.24 -2.27 -3.01
C -0.53 -0.30 -0.37
C 1.62 2.04 -0.18
H 2.11 0.50 1.20
C 0.01 -0.67 -1.61
C 0.11 2.20 -0.04
H -1.47 1.33 2.35
H 3.43 1.65 0.86
H -1.01 -3.91 -1.66
H 2.07 2.10 1.92
O 2.18 2.28 -1.23
C -1.43 -2.57 -0.06
H -0.27 2.56 -1.00
C -0.88 -2.90 -1.29
C -1.24 -1.26 0.38
C -0.55 0.93 0.37
N -1.66 -0.64 1.54
C 2.37 1.55 1.03
C -0.17 -1.96 -2.06
H -0.08 2.97 0.71

Structure: CC(=O)Cc1c[nH]c2ccccc12

23
C10H10N2O
C -0.06 1.92 -0.37
C -3.34 -2.06 1.17
C 2.11 2.75 -1.08
H 0.33 3.96 -0.90
C -0.01 -0.63 0.16
H 1.02 -2.58 0.33
H -3.75 -1.06 1.34
H 3.74 1.35 -1.17
C 1.02 -1.53 0.11
C 2.69 1.50 -0.95
N -1.34 -0.85 0.53
C 0.75 2.96 -0.79
H -3.87 -2.52 0.34
H -3.51 -2.67 2.05
N 2.16 -0.86 -0.31
H 3.06 -1.29 -0.44
C 0.51 0.65 -0.23
C -1.86 -2.06 0.87
O -1.19 -3.08 0.91
H -1.10 2.10 -0.15
H -1.95 -0.06 0.51
H 2.72 3.59 -1.41
C 1.87 0.46 -0.52

Structure: CC(=O)Nc1c[nH]c2ccccc12